## Calculated enthalpies of homolysis of C=CC(OC(=O)CN(C)C)C1CO1 (isolated molecules, 298.15 K, some bonds left out, from a machine-learned potential, ±0.6 kcal/mol)

bond	radicals formed	enthalpy of homolysis (kcal/mol)
C-H	[CH]=CC(OC(=O)CN(C)C)C1CO1 + hydrogen atom, [H]	111.9
C-H	C=[C]C(OC(=O)CN(C)C)C1CO1 + hydrogen atom, [H]	109.6
C-H	C=CC(OC(=O)CN(C)C)C1[CH]O1 + hydrogen atom, [H]	104.3
C-H	C=CC(OC(=O)CN(C)C)[C]1CO1 + hydrogen atom, [H]	103.9
C-O	C=CC([O])C1CO1 + CN(C)C[C]=O	98.3
C-C	vinyl radical, [CH]=C + CN(C)CC(=O)O[CH]C1CO1	97.2
C-H	[CH2]N(C)CC(=O)OC(C=C)C1CO1 + hydrogen atom, [H]	92.3
C-H	C=C[C](OC(=O)CN(C)C)C1CO1 + hydrogen atom, [H]	84.9
C-C	C=CC(O[C]=O)C1CO1 + [CH2]N(C)C	83.6
C-H	C=CC(OC(=O)[CH]N(C)C)C1CO1 + hydrogen atom, [H]	80.9
C-N	C=CC(OC(=O)C[N]C)C1CO1 + methyl radical, [CH3]	80.1
C-C	C=C[CH]OC(=O)CN(C)C + [CH]1CO1	80.0
C-N	[CH2]C(=O)OC(C=C)C1CO1 + C[N]C	73.9